Isomers (computed, isolated molecules, 298.15 K, ±0.3 kcal/mol):

C5H6F3N

isomer,ΔH relative to the lowest isomer listed (kcal/mol)
C=C(N)/C=C/C(F)(F)F,0.0
C=C(N)/C=C\C(F)(F)F,5.0

C17H28ClF2NS2

isomer,ΔH relative to the lowest isomer listed (kcal/mol)
CC(C)[C@@H]1C[C@@](C)(Cl)[C@]2(F)[C@@H](C)CCS[C@@]23NCC[C@@]3(F)[C@H]1S,0.0
CC(C)[C@@H]1C[C@@](C)(Cl)[C@]2(F)[C@H](C)CCS[C@@]23NCC[C@@]3(F)[C@@H]1S,5.2
CC(C)[C@@H]1C[C@@](C)(Cl)[C@]2(F)[C@@H](C)CCS[C@@]23NCC[C@@]3(F)[C@@H]1S,8.9
CC(C)[C@@H]1C[C@@](C)(Cl)[C@]2(F)[C@H](C)CCS[C@]23NCC[C@]3(F)[C@H]1S,11.2

C15H22N2

isomer,ΔH relative to the lowest isomer listed (kcal/mol)
C=C[C@@H](N/C=C\c1ccc(N)cc1)C(C)(C)C,0.0
C=C[C@@H](N/C=C/c1ccc(N)cc1)C(C)(C)C,1.4

C13H15NO2

isomer,ΔH relative to the lowest isomer listed (kcal/mol)
CC(=O)N[C@@H]1CC[C@@H](c2ccccc2)C1=O,0.0
CC(=O)N[C@@H]1CC[C@H](c2ccccc2)C1=O,0.6